Conformers, computed (isolated molecules, atoms numbered as in the SMILES, hydrogens last, machine-learned potential, ±0.004 eV)

CO[C@@H]1CCC[C@H](Sc2cn(C#C[N+](=O)[O-])cn2)C1

conformer	shape	energy above the lowest (eV)
1	C1-O2-C3-C4 -75°; C6-C7-S8-C9 66°; C7-S8-C9-C10 -139°; O2 on C3 equatorial; S8 on C7 equatorial	0.000
2	C1-O2-C3-C4 -70°; C6-C7-S8-C9 -77°; C7-S8-C9-C10 -119°; O2 on C3 equatorial; S8 on C7 equatorial	0.028
3	C1-O2-C3-C4 -168°; C6-C7-S8-C9 -53°; C7-S8-C9-C10 117°; O2 on C3 equatorial; S8 on C7 equatorial	0.036
4	C1-O2-C3-C4 -164°; C6-C7-S8-C9 83°; C7-S8-C9-C10 -137°; O2 on C3 axial; S8 on C7 axial	0.038

CNc1noc(CNCS(=O)(=O)c2nc(C(C)=O)ccc2OC)n1

conformer	shape	energy above the lowest (eV)
1	C1-N2-C3-N4 -9°; O5-C6-C7-N8 38°; C6-C7-N8-C9 74°; C7-N8-C9-S10 -102°; N8-C9-S10-O11 -29°	0.000
2	C1-N2-C3-N4 -16°; O5-C6-C7-N8 -159°; C6-C7-N8-C9 95°; C7-N8-C9-S10 -60°; N8-C9-S10-O11 -175°	0.064
3	C1-N2-C3-N4 13°; O5-C6-C7-N8 95°; C6-C7-N8-C9 60°; C7-N8-C9-S10 -126°; N8-C9-S10-O11 -45°	0.096
4	C1-N2-C3-N4 -14°; O5-C6-C7-N8 73°; C6-C7-N8-C9 -74°; C7-N8-C9-S10 -164°; N8-C9-S10-O11 46°	0.198
5	C1-N2-C3-N4 14°; O5-C6-C7-N8 51°; C6-C7-N8-C9 -180°; C7-N8-C9-S10 72°; N8-C9-S10-O11 -173°	0.209

CC(=O)n1cc(NS(=O)(=O)c2nonc2[P@@](C)CF)nn1

conformer	shape	energy above the lowest (eV)
1	C1-C2-N4-C5 179°; C5-C6-N7-S8 -49°; C6-N7-S8-O9 53°; N7-S8-C11-N12 108°; N14-C15-P16-C17 -1°	0.000
2	C1-C2-N4-C5 -179°; C5-C6-N7-S8 64°; C6-N7-S8-O9 167°; N7-S8-C11-N12 -103°; N14-C15-P16-C17 11°	0.053
3	C1-C2-N4-C5 178°; C5-C6-N7-S8 -65°; C6-N7-S8-O9 58°; N7-S8-C11-N12 106°; N14-C15-P16-C17 132°	0.079
4	C1-C2-N4-C5 -179°; C5-C6-N7-S8 -34°; C6-N7-S8-O9 178°; N7-S8-C11-N12 0°; N14-C15-P16-C17 -108°	0.150